**Enthalpies of isomers of C9H9F3O (computed, isolated molecules, 298.15 K, ±0.02 eV)**

isomer	ΔH relative to the lowest isomer listed (eV)
CCc1ccc(OC(F)(F)F)cc1	0.000
Cc1cc(CO)cc(C(F)(F)F)c1	0.011
COc1cc(C)cc(C(F)(F)F)c1	0.255
FC(F)(F)[C@H]1C=C[C@@H]([C@@H]2CO2)C=C1	1.990